Geometry of CC(C)CC(=O)OC(=O)CN, C7H13NO3 (calculated, gas phase, Å, at the energy minimum)

24
CC(C)CC(=O)OC(=O)CN
C -1.3442 -2.8492 1.6821
C -0.5889 -1.5503 1.4334
C 0.9138 -1.7992 1.3921
C -1.0708 -0.9134 0.1361
C -0.5500 0.4796 -0.0726
O -0.1498 1.2270 0.7782
O -0.6205 0.8376 -1.3856
C -0.2173 2.1585 -1.6797
O -1.0343 2.9854 -1.9203
C 1.2818 2.3125 -1.7551
N 1.7500 3.6399 -2.0693
H -2.4187 -2.6797 1.7510
H -1.0145 -3.3140 2.6105
H -1.1660 -3.5596 0.8725
H -0.8029 -0.8534 2.2457
H 1.2544 -2.2550 2.3211
H 1.1639 -2.4802 0.5757
H 1.4685 -0.8725 1.2515
H -2.1612 -0.8309 0.1280
H -0.8012 -1.5223 -0.7283
H 1.6893 1.9859 -0.7989
H 1.6343 1.5996 -2.5032
H 1.4681 4.2846 -1.3434
H 1.3162 3.9691 -2.9214

Rotational constants (GHz): 2.712, 0.481, 0.443